**Reaction enthalpies from bond strengths (calculated, gas phase, 298.15 K, bond dissociation enthalpies in kJ/mol, from a machine-learned potential, ±1.9 kJ/mol)**

CC(=O)C=[N+]=[N-] + OO -> [N-]=[N+]=CC(=O)O + CO: ΔH -271.0 kJ/mol
  broken: C-C in CC(=O)C=[N+]=[N-] 348.6, O-O in OO 209.5
  formed: C-O in [N-]=[N+]=CC(=O)O 445.0, C-O in CO 384.1

OCC(Br)C(F)(F)F + F -> FF + OCC(Br)C(F)F: ΔH 507.6 kJ/mol
  broken: F-C in OCC(Br)C(F)(F)F 521.4, F-H in F 570.3
  formed: F-F in FF 160.4, C-H in OCC(Br)C(F)F 423.7

CC(C)NC(N)=O + [H][H] -> N + CC(C)NC=O: ΔH -3.2 kJ/mol
  broken: N-C in CC(C)NC(N)=O 403.0, H-H in [H][H] 435.4
  formed: N-H in N 448.6, C-H in CC(C)NC=O 393.0

CCC(C)(C)O + [H][H] -> CC + CC(C)O: ΔH -27.0 kJ/mol
  broken: C-C in CCC(C)(C)O 353.5, H-H in [H][H] 435.4
  formed: C-H in CC 422.8, C-H in CC(C)O 393.1